Computed bond strengths (isolated molecules, 298.15 K, some bonds left out, machine-learned potential, ±1.9 kJ/mol):

**CC1CN(F)CCO1**

bond  radicals formed                         bond dissociation enthalpy (kJ/mol)
C-H   [CH2]C1CN(F)CCO1 + [H] (hydrogen atom)  431
C-H   CC1CN(F)C[CH]O1 + [H] (hydrogen atom)   411
C-H   CC1[CH]N(F)CCO1 + [H] (hydrogen atom)   408
C-H   C[C]1CN(F)CCO1 + [H] (hydrogen atom)    402
C-C   [CH3] (methyl radical) + FN1C[CH]OCC1   376
F-N   CC1C[N]CCO1 + [F] (fluorine atom)       298

**CC1CN(N)CCO1**

bond  radicals formed                         bond dissociation enthalpy (kJ/mol)
C-H   [CH2]C1CN(N)CCO1 + [H] (hydrogen atom)  430
C-H   CC1CN(N)C[CH]O1 + [H] (hydrogen atom)   405
C-H   C[C]1CN(N)CCO1 + [H] (hydrogen atom)    401
C-H   CC1[CH]N(N)CCO1 + [H] (hydrogen atom)   393
C-H   CC1CN(N)[CH]CO1 + [H] (hydrogen atom)   393
C-C   [CH3] (methyl radical) + NN1C[CH]OCC1   375
N-H   CC1CN([NH])CCO1 + [H] (hydrogen atom)   342
N-N   CC1C[N]CCO1 + [NH2] (amino radical)     267

**CC1CN(S)CCO1**

bond  radicals formed                         bond dissociation enthalpy (kJ/mol)
C-H   [CH2]C1CN(S)CCO1 + [H] (hydrogen atom)  431
C-H   CC1CN(S)C[CH]O1 + [H] (hydrogen atom)   407
C-H   C[C]1CN(S)CCO1 + [H] (hydrogen atom)    402
C-H   CC1[CH]N(S)CCO1 + [H] (hydrogen atom)   397
C-H   CC1CN(S)[CH]CO1 + [H] (hydrogen atom)   396
C-C   [CH3] (methyl radical) + SN1C[CH]OCC1   376
S-H   CC1CN([S])CCO1 + [H] (hydrogen atom)    296
N-S   CC1C[N]CCO1 + [SH] (sulfanyl radical)   262